# Computed bonds broken and formed (isolated molecules, 298.15 K, bond dissociation enthalpies in kJ/mol, machine-learned potential, ±1.8 kJ/mol)

CC(OO)C(N)=O + hydrogen, [H][H] -> CC(C=O)OO + ammonia, N; broken C-N in CC(OO)C(N)=O 418.6, H-H in hydrogen, [H][H] 435.4; formed C-H in CC(C=O)OO 374.2, N-H in ammonia, N 448.6; ΔH 854.0 - 822.8 = 31.2 kJ/mol